Calculated electron affinities of radicals (gas phase, 298.15 K, from a machine-learned potential, ±2 kJ/mol):

radical                             anion                                electron affinity (kJ/mol)
[CH2]C(=O)c1c[nH]c(S)n1             [CH2-]C(=O)c1c[nH]c(S)n1             183
[CH2]C(=O)c1c[nH]c([N+](=O)[O-])n1  [CH2-]C(=O)c1c[nH]c([N+](=O)[O-])n1  223
[CH2]C(=O)c1nc(-c2ccccc2)c[nH]1     [CH2-]C(=O)c1nc(-c2ccccc2)c[nH]1     227
[CH2]C(=O)c1nc(Br)c[nH]1            [CH2-]C(=O)c1nc(Br)c[nH]1            238
CC(=O)c1c[nH]c([S])n1               CC(=O)c1c[nH]c([S-])n1               268
CC(=O)C1=C[N]C(S)=N1                CC(=O)c1c[n-]c(S)n1                  300
CC(=O)C1=NC(c2ccccc2)=C[N]1         CC(=O)c1nc(-c2ccccc2)c[n-]1          309
CC(=O)C1=NC(Br)=C[N]1               CC(=O)c1nc(Br)c[n-]1                 336
CC(=O)C1=C[N]C([N+](=O)[O-])=N1     CC(=O)c1c[n-]c([N+](=O)[O-])n1       408